Computed conformers of O=[N+]([O-])C[C@@H](O)[C@@H](O)C(F)F (isolated molecules, atoms numbered as in the SMILES, hydrogens last, ±0.4 kJ/mol)

conformer: shape, relative energy (kJ/mol)
1: O1-N2-C4-C5 168°; N2-C4-C5-O6 69°; C4-C5-O6-H15 -66°; C4-C5-C7-O8 58°; C5-C7-O8-H17 169°; hydrogen bond O6-H···O3 2.12 Å, 0.00
2: O1-N2-C4-C5 36°; N2-C4-C5-O6 -69°; C4-C5-O6-H15 51°; C4-C5-C7-O8 50°; C5-C7-O8-H17 173°; hydrogen bond O6-H···O1 2.03 Å, 1.48
3: O1-N2-C4-C5 -22°; N2-C4-C5-O6 71°; C4-C5-O6-H15 -62°; C4-C5-C7-O8 58°; C5-C7-O8-H17 83°; hydrogen bond O6-H···O1 2.09 Å, 2.40
4: O1-N2-C4-C5 -29°; N2-C4-C5-O6 74°; C4-C5-O6-H15 -63°; C4-C5-C7-O8 176°; C5-C7-O8-H17 43°; hydrogen bond O6-H···O1 2.09 Å; hydrogen bond O8-H···O6 2.20 Å, 5.53
5: O1-N2-C4-C5 -69°; N2-C4-C5-O6 -64°; C4-C5-O6-H15 -180°; C4-C5-C7-O8 42°; C5-C7-O8-H17 -81°; hydrogen bond O8-H···O1 2.07 Å, 6.75